**Calculated deprotonation enthalpies (gas phase, 298.15 K, from a machine-learned potential, ±0.4 kcal/mol)**

O=C=CCC(=O)O:

| ion formed | atom | deprotonation enthalpy (kcal/mol) |
| --- | --- | --- |
| O=C=CCC(=O)[O-] | O | 337.8 |
| O=C=C[CH-]C(=O)O | C | 357.0 |

O=C=CCO:

| ion formed | atom | deprotonation enthalpy (kcal/mol) |
| --- | --- | --- |
| O=C=CC[O-] | O | 367.6 |